**Isomers, computed (gas phase, 298.15 K)**

**C6H10F3O2P (±0.9 kJ/mol)**

| isomer | ΔH relative to the lowest isomer listed (kJ/mol) |
| --- | --- |
| CP(C)/C=C(\O)COC(F)(F)F | 0.0 |
| CP(C)/C=C(/O)COC(F)(F)F | 11.5 |

**C7H9F2PS (±2 kJ/mol)**

| isomer | ΔH relative to the lowest isomer listed (kJ/mol) |
| --- | --- |
| CP(C)c1ccc(C(F)F)s1 | 0.0 |
| CP(C)c1cscc1C(F)F | 0.2 |

**C8H7BrCl2 (±2 kJ/mol)**

| isomer | ΔH relative to the lowest isomer listed (kJ/mol) |
| --- | --- |
| ClC[C@@H](Br)c1ccc(Cl)cc1 | 0.0 |
| Clc1ccc(C[C@@H](Cl)Br)cc1 | 9.2 |

**C10H8N2O (±1 kJ/mol)**

| isomer | ΔH relative to the lowest isomer listed (kJ/mol) |
| --- | --- |
| O/N=C\c1cccc2cnccc12 | 10.2 |
| O/N=C/c1cccc2cnccc12 | 0.0 |

**C8H11NO2 (±0.9 kJ/mol)**

| isomer | ΔH relative to the lowest isomer listed (kJ/mol) |
| --- | --- |
| CC(C)C(=O)/C=C/[C@@H](O)C#N | 0.8 |
| CC(C)C(=O)/C=C\[C@@H](O)C#N | 0.0 |

**C6H11NOS (±0.8 kJ/mol)**

| isomer | ΔH relative to the lowest isomer listed (kJ/mol) |
| --- | --- |
| C=C(C)C/N=C\[S@@](C)=O | 5.8 |
| C=C(C)C/N=C/[S@@](C)=O | 0.0 |

**C15H12FNS (±1.2 kJ/mol)**

| isomer | ΔH relative to the lowest isomer listed (kJ/mol) |
| --- | --- |
| Fc1cccc(/N=C\c2cccc3c2CCS3)c1 | 17.4 |
| Fc1cccc(/N=C/c2cccc3c2CCS3)c1 | 0.0 |

**C7H12O3 (±0.8 kJ/mol)**

| isomer | ΔH relative to the lowest isomer listed (kJ/mol) |
| --- | --- |
| O=C(O)C[C@@H]1C[C@@H]1CCO | 16.1 |
| O=C(O)C[C@@H]1C[C@H]1CCO | 0.0 |